**Conformers, calculated (isolated molecules, atoms numbered as in the SMILES, hydrogens last, machine-learned potential, ±0.4 kJ/mol)**

C1CNC[C@H](/N=N/[C@]23CCCC[C@H]2CCC3)C1:

| conformer | shape | ΔE (kJ/mol) |
| --- | --- | --- |
| 1 | C4-C5-N6-N7 143°; N6-N7-C8-C9 -2° | 0.00 |
| 2 | C4-C5-N6-N7 126°; N6-N7-C8-C9 -16° | 0.33 |
| 3 | C4-C5-N6-N7 137°; N6-N7-C8-C9 126° | 4.59 |
| 4 | C4-C5-N6-N7 134°; N6-N7-C8-C9 -76° | 11.51 |
| 5 | C4-C5-N6-N7 125°; N6-N7-C8-C9 132° | 12.41 |

C1CNC[C@H](SC[C@@H]2CCOC2)C1:

| conformer | shape | ΔE (kJ/mol) |
| --- | --- | --- |
| 1 | C4-C5-S6-C7 75°; C5-S6-C7-C8 175°; S6-C7-C8-C9 -180°; S6 on C5 equatorial | 0.00 |
| 2 | C4-C5-S6-C7 74°; C5-S6-C7-C8 176°; S6-C7-C8-C9 -66°; S6 on C5 equatorial | 0.18 |
| 3 | C4-C5-S6-C7 60°; C5-S6-C7-C8 60°; S6-C7-C8-C9 174°; S6 on C5 equatorial | 0.97 |
| 4 | C4-C5-S6-C7 -179°; C5-S6-C7-C8 -60°; S6-C7-C8-C9 -60°; S6 on C5 equatorial | 2.49 |
| 5 | C4-C5-S6-C7 78°; C5-S6-C7-C8 96°; S6-C7-C8-C9 -68°; S6 on C5 equatorial | 4.03 |

C1CNC[C@]23CC[C@H]2CCC[C@H]3C1:

| conformer | shape | ΔE (kJ/mol) |
| --- | --- | --- |
| 1 | differs in other angles | 0.00 |
| 2 | differs in other angles | 5.67 |
| 3 | differs in other angles | 8.67 |
| 4 | differs in other angles | 12.45 |

C1CNC[C@]23CC[C@@H]2CCC[C@@H]3C1:

| conformer | shape | ΔE (kJ/mol) |
| --- | --- | --- |
| 1 | C4 on C5 axial; C6 on C5 equatorial; C7 on C8 equatorial; C13 on C12 equatorial | 0.00 |
| 2 | differs in other angles | 7.57 |
| 3 | differs in other angles | 21.77 |

C1CNC[C@H]2CCC[C@@H]2SC1:

| conformer | shape | ΔE (kJ/mol) |
| --- | --- | --- |
| 1 | differs in other angles | 0.00 |
| 2 | differs in other angles | 5.22 |
| 3 | differs in other angles | 9.55 |
| 4 | differs in other angles | 9.72 |
| 5 | differs in other angles | 33.45 |

C1CNC[C@H]2CCNCC[C@H]2C1:

| conformer | shape | ΔE (kJ/mol) |
| --- | --- | --- |
| 1 | differs in other angles | 0.00 |
| 2 | differs in other angles | 10.62 |
| 3 | differs in other angles | 13.85 |
| 4 | differs in other angles | 18.74 |
| 5 | differs in other angles | 23.77 |